Conformers, computed (isolated molecules, atoms numbered as in the SMILES, hydrogens last, ±0.004 eV)

**CCO[C@@H]1c2nn(C(C)(C)C)cc2CC[C@@H]1F**

{"conformer": "1", "shape": "C1-C2-O3-C4 178°; C2-O3-C4-C5 -79°; N6-N7-C8-C9 -56°", "energy_above_the_lowest_ev": 0.000}
{"conformer": "2", "shape": "C1-C2-O3-C4 -178°; C2-O3-C4-C5 -76°; N6-N7-C8-C9 -113°", "energy_above_the_lowest_ev": 0.049}
{"conformer": "3", "shape": "C1-C2-O3-C4 108°; C2-O3-C4-C5 -64°; N6-N7-C8-C9 178°", "energy_above_the_lowest_ev": 0.054}
{"conformer": "4", "shape": "C1-C2-O3-C4 82°; C2-O3-C4-C5 -142°; N6-N7-C8-C9 178°", "energy_above_the_lowest_ev": 0.067}
{"conformer": "5", "shape": "C1-C2-O3-C4 76°; C2-O3-C4-C5 -120°; N6-N7-C8-C9 178°", "energy_above_the_lowest_ev": 0.068}

**CCO[C@@H]1c2nn(C(C)(C)C)cc2CC[C@H]1F**

{"conformer": "1", "shape": "C1-C2-O3-C4 -176°; C2-O3-C4-C5 -72°; N6-N7-C8-C9 178°", "energy_above_the_lowest_ev": 0.000}
{"conformer": "2", "shape": "C1-C2-O3-C4 -64°; C2-O3-C4-C5 -60°; N6-N7-C8-C9 -60°", "energy_above_the_lowest_ev": 0.033}
{"conformer": "3", "shape": "C1-C2-O3-C4 -73°; C2-O3-C4-C5 -69°; N6-N7-C8-C9 179°", "energy_above_the_lowest_ev": 0.042}
{"conformer": "4", "shape": "C1-C2-O3-C4 -178°; C2-O3-C4-C5 -72°; N6-N7-C8-C9 -7°", "energy_above_the_lowest_ev": 0.051}

**CCO/C=C(/OC)[C@@H]1NN[C@@H](C)[C@@H]1NC**

{"conformer": "1", "shape": "C1-C2-O3-C4 174°; C2-O3-C4-C5 131°; C4-C5-O6-C7 4°; C4-C5-C8-N9 -128°; C11-C13-N14-C15 168°", "energy_above_the_lowest_ev": 0.000}
{"conformer": "2", "shape": "C1-C2-O3-C4 177°; C2-O3-C4-C5 134°; C4-C5-O6-C7 6°; C4-C5-C8-N9 -126°; C11-C13-N14-C15 173°", "energy_above_the_lowest_ev": 0.041}
{"conformer": "3", "shape": "C1-C2-O3-C4 75°; C2-O3-C4-C5 -160°; C4-C5-O6-C7 0°; C4-C5-C8-N9 -121°; C11-C13-N14-C15 169°", "energy_above_the_lowest_ev": 0.042}
{"conformer": "4", "shape": "C1-C2-O3-C4 176°; C2-O3-C4-C5 134°; C4-C5-O6-C7 2°; C4-C5-C8-N9 -159°; C11-C13-N14-C15 70°", "energy_above_the_lowest_ev": 0.078}
{"conformer": "5", "shape": "C1-C2-O3-C4 -178°; C2-O3-C4-C5 -113°; C4-C5-O6-C7 -1°; C4-C5-C8-N9 26°; C11-C13-N14-C15 168°", "energy_above_the_lowest_ev": 0.112}

**CCO/C=C(/OC)[C@@H]1NN[C@@H](C)[C@H]1NC**

{"conformer": "1", "shape": "C1-C2-O3-C4 177°; C2-O3-C4-C5 135°; C4-C5-O6-C7 1°; C4-C5-C8-N9 54°; C11-C13-N14-C15 -84°", "energy_above_the_lowest_ev": 0.000}
{"conformer": "2", "shape": "C1-C2-O3-C4 -75°; C2-O3-C4-C5 150°; C4-C5-O6-C7 99°; C4-C5-C8-N9 -168°; C11-C13-N14-C15 -165°", "energy_above_the_lowest_ev": 0.030}
{"conformer": "3", "shape": "C1-C2-O3-C4 177°; C2-O3-C4-C5 141°; C4-C5-O6-C7 3°; C4-C5-C8-N9 -129°; C11-C13-N14-C15 -175°", "energy_above_the_lowest_ev": 0.035}
{"conformer": "4", "shape": "C1-C2-O3-C4 178°; C2-O3-C4-C5 133°; C4-C5-O6-C7 2°; C4-C5-C8-N9 -151°; C11-C13-N14-C15 -76°", "energy_above_the_lowest_ev": 0.055}
{"conformer": "5", "shape": "C1-C2-O3-C4 75°; C2-O3-C4-C5 -141°; C4-C5-O6-C7 0°; C4-C5-C8-N9 54°; C11-C13-N14-C15 -174°", "energy_above_the_lowest_ev": 0.106}

**CCO/C=C(\OC)[C@@H]1NN[C@@H](C)[C@@H]1NC**

{"conformer": "1", "shape": "C1-C2-O3-C4 -74°; C2-O3-C4-C5 159°; C4-C5-O6-C7 -34°; C4-C5-C8-N9 8°; C11-C13-N14-C15 86°", "energy_above_the_lowest_ev": 0.000}
{"conformer": "2", "shape": "C1-C2-O3-C4 -74°; C2-O3-C4-C5 156°; C4-C5-O6-C7 -36°; C4-C5-C8-N9 2°; C11-C13-N14-C15 170°", "energy_above_the_lowest_ev": 0.094}
{"conformer": "3", "shape": "C1-C2-O3-C4 73°; C2-O3-C4-C5 -164°; C4-C5-O6-C7 -40°; C4-C5-C8-N9 0°; C11-C13-N14-C15 170°", "energy_above_the_lowest_ev": 0.107}
{"conformer": "4", "shape": "C1-C2-O3-C4 74°; C2-O3-C4-C5 -150°; C4-C5-O6-C7 43°; C4-C5-C8-N9 24°; C11-C13-N14-C15 168°", "energy_above_the_lowest_ev": 0.126}
{"conformer": "5", "shape": "C1-C2-O3-C4 177°; C2-O3-C4-C5 162°; C4-C5-O6-C7 49°; C4-C5-C8-N9 4°; C11-C13-N14-C15 98°", "energy_above_the_lowest_ev": 0.183}

**CCO/C=C/[C@@]1(Br)C[C@@H](C(C)=O)[C@@H](OCC)[C@H]1SC**

{"conformer": "1", "shape": "C1-C2-O3-C4 179°; C2-O3-C4-C5 0°; C4-C5-C6-Br7 -107°; C8-C9-C10-C11 -33°; C9-C13-O14-C15 -127°", "energy_above_the_lowest_ev": 0.000}
{"conformer": "2", "shape": "C1-C2-O3-C4 180°; C2-O3-C4-C5 1°; C4-C5-C6-Br7 6°; C8-C9-C10-C11 58°; C9-C13-O14-C15 -166°", "energy_above_the_lowest_ev": 0.033}
{"conformer": "3", "shape": "C1-C2-O3-C4 180°; C2-O3-C4-C5 -1°; C4-C5-C6-Br7 -107°; C8-C9-C10-C11 -2°; C9-C13-O14-C15 -136°", "energy_above_the_lowest_ev": 0.043}
{"conformer": "4", "shape": "C1-C2-O3-C4 180°; C2-O3-C4-C5 0°; C4-C5-C6-Br7 -108°; C8-C9-C10-C11 21°; C9-C13-O14-C15 -146°", "energy_above_the_lowest_ev": 0.056}
{"conformer": "5", "shape": "C1-C2-O3-C4 81°; C2-O3-C4-C5 -1°; C4-C5-C6-Br7 6°; C8-C9-C10-C11 172°; C9-C13-O14-C15 -151°", "energy_above_the_lowest_ev": 0.069}